Conformers of C=C[C@H](CCO)C[C@@H](C=C)C(=O)OC (calculated, gas phase, atoms numbered as in the SMILES, hydrogens last, ±0.1 kcal/mol):

conformer,shape,relative energy (kcal/mol)
1,C1-C2-C3-C4 -124°; C2-C3-C4-C5 63°; C3-C4-C5-O6 179°; C4-C5-O6-H23 177°; C2-C3-C7-C8 -63°,0.00
2,C1-C2-C3-C4 7°; C2-C3-C4-C5 177°; C3-C4-C5-O6 -49°; C4-C5-O6-H23 70°; C2-C3-C7-C8 -70°,0.85
3,C1-C2-C3-C4 -121°; C2-C3-C4-C5 63°; C3-C4-C5-O6 -75°; C4-C5-O6-H23 64°; C2-C3-C7-C8 -67°,0.92
4,C1-C2-C3-C4 -128°; C2-C3-C4-C5 54°; C3-C4-C5-O6 -83°; C4-C5-O6-H23 168°; C2-C3-C7-C8 -63°,1.10
5,C1-C2-C3-C4 -120°; C2-C3-C4-C5 61°; C3-C4-C5-O6 -75°; C4-C5-O6-H23 65°; C2-C3-C7-C8 -70°,1.25